## Calculated deprotonation enthalpies (gas phase, 298.15 K, from a machine-learned potential, ±0.6 kcal/mol)

### CC(=O)Nc1ccc(-c2ccccc2)s1

ion formed: atom; deprotonation enthalpy (kcal/mol)
- CC(=O)[N-]c1ccc(-c2ccccc2)s1: N; 336.3
- [CH2-]C(=O)Nc1ccc(-c2ccccc2)s1: C; 360.7

### N#Cc1ccc(C2CN2CN)cc1

- N#Cc1ccc(C2CN2C[NH-])cc1: N; 381.6